Tautomeric equilibria (calculated, gas phase, 298.15 K, from a machine-learned potential, ±0.4 kcal/mol)

tautomer A: tautomer B, ΔH (A to B) (kcal/mol), ΔG (A to B) (kcal/mol), B at equilibrium (%)
C=C(O)N=c1nc[nH]o1: CC(=O)Nc1ncno1, -42.8, -43.3, >99
C=C(O)N=c1[nH]cno1: CC(=O)Nc1ncno1, -30.4, -30.8, >99
CC(=O)N=c1nc[nH]o1: CC(=O)Nc1ncno1, -27.8, -27.3, >99
CC(=O)N=c1[nH]cno1: CC(=O)Nc1ncno1, -6.3, -6.5, >99